Computed proton affinities (gas phase, 298.15 K, ±0.5 kcal/mol)

CS(=O)(=O)c1ccc(C=O)cn1

ion formed: atom, proton affinity (kcal/mol)
- CS(=O)(=O)c1ccc(C=O)c[nH+]1: N, 209.8
- CS(=O)(=[OH+])c1ccc(C=O)cn1: O, 196.0
- CS(=O)(=O)c1ccc(C=[OH+])cn1: O, 187.5

CC(=O)Oc1nc2ccc(C(C)=O)cc2[nH]1

- CC(=O)Oc1[nH]c2cc(C(C)=O)ccc2[nH+]1: N, 226.0
- CC(=O)Oc1nc2ccc(C(C)=[OH+])cc2[nH]1: O, 214.9

C#CCN(C)C(=O)CSC

- C#CCN(C)C(=[OH+])CSC: O, 220.6